Distorted molecules, calculated positions (bohr) and forces (hartree/bohr, ±0.00018). Atoms in the order of the SMILES, hydrogens last

C=CC[C@H]1NC(=O)[C@H]1CC(C)=O

Energy above the relaxed shape: 0.2011 hartree

25
positions, forces
C 0.679 1.401 6.648 0.0119 0.0462 0.1155
C 0.399 2.777 4.603 -0.0099 -0.0317 -0.0598
C -0.410 1.249 2.069 0.0283 0.0953 0.0025
C 1.882 1.125 0.312 0.0286 0.0913 0.0881
N 4.243 -0.147 1.293 -0.0223 -0.0254 -0.0205
C 3.907 -2.049 -0.914 -0.1059 0.2515 0.1173
O 5.141 -3.656 -0.959 0.1546 -0.2568 -0.0581
C 1.917 -0.310 -1.927 -0.0605 -0.0628 -0.0471
C -0.590 -1.672 -2.701 0.0698 -0.0367 0.1529
C -2.478 -0.359 -3.705 -0.1232 0.1669 -0.1104
C -4.913 -1.539 -5.030 0.1251 -0.0770 0.0788
O -2.342 2.061 -3.951 0.0018 -0.0675 0.0180
H 0.152 -0.499 7.291 0.0027 0.0053 -0.0235
H 1.204 2.649 8.719 -0.0106 -0.0367 -0.0644
H 0.908 4.804 4.456 -0.0057 -0.0186 0.0018
H -1.963 2.353 1.149 0.0114 -0.0145 0.0045
H -0.886 -0.538 2.489 -0.0269 -0.0624 0.0246
H 2.450 3.127 0.065 -0.0081 -0.0069 -0.0080
H 4.926 -0.566 3.125 -0.0213 0.0099 -0.0296
H 2.643 0.578 -3.493 0.0140 0.0262 -0.0385
H 0.070 -3.105 -3.680 0.0183 -0.0781 -0.0594
H -1.430 -2.726 -0.839 0.0182 0.0216 -0.0392
H -4.263 -2.693 -6.515 0.0073 -0.0087 -0.0263
H -6.280 -0.417 -5.458 -0.0777 0.0772 -0.0237
H -5.386 -2.929 -3.618 -0.0199 -0.0078 0.0046

C[S@](=O)/C=C/[C@H]1C[C@H]1Oc1ccccc1

Energy above the relaxed shape: 0.1071 hartree

29
positions, forces
C 1.790 3.605 3.595 0.0316 -0.0382 0.0187
S 2.898 0.620 5.190 -0.0484 0.0336 -0.0032
O 5.353 0.349 4.073 0.0543 -0.0171 -0.0137
C 0.779 -1.389 3.456 -0.0443 0.0758 0.0916
C 1.791 -2.920 1.983 -0.0256 -0.1094 -0.0989
C 0.156 -4.796 0.219 0.1200 -0.0279 0.0679
C -2.409 -5.724 1.079 0.0013 -0.0246 0.0098
C -1.996 -3.878 -0.940 -0.0472 -0.0875 -0.1059
O -2.975 -1.700 -0.624 -0.0243 0.1349 0.0133
C -1.781 0.368 -1.773 -0.0460 0.0356 0.0243
C 0.289 0.265 -3.234 -0.0175 -0.1003 0.0238
C 1.266 2.282 -4.274 0.1035 0.0763 -0.0830
C 0.435 4.674 -4.048 -0.0949 -0.0300 0.0625
C -1.976 4.827 -2.532 0.0914 0.0899 -0.0657
C -2.922 2.905 -1.418 -0.0604 -0.1329 0.0561
H 2.988 5.021 4.367 0.0080 0.0130 0.0041
H 2.098 3.285 1.629 0.0003 -0.0008 -0.0132
H -0.067 3.814 4.120 -0.0463 0.0124 0.0064
H -1.191 -1.269 4.116 0.0092 -0.0006 -0.0112
H 3.731 -3.046 1.727 0.0344 0.0030 -0.0052
H 1.401 -6.354 -0.650 -0.0225 0.0333 0.0069
H -3.130 -4.995 2.815 -0.0019 0.0051 0.0082
H -2.927 -7.698 0.693 0.0036 0.0143 -0.0018
H -2.428 -4.639 -2.895 0.0098 0.0052 0.0174
H 1.102 -1.570 -3.600 0.0038 -0.0009 -0.0004
H 3.044 2.194 -5.539 -0.0285 -0.0112 0.0235
H 1.192 6.276 -4.807 0.0209 0.0352 -0.0207
H -2.697 6.696 -2.306 -0.0105 0.0077 0.0023
H -4.750 2.888 -0.299 0.0262 0.0061 -0.0138

C=C[C@H](F)OC(=O)CCN

Energy above the relaxed shape: 0.1233 hartree

20
positions, forces
C 5.449 3.554 -0.634 0.2644 -0.1128 0.1926
C 3.880 4.119 -2.052 -0.2145 0.1276 -0.2204
C 1.243 3.185 -2.120 -0.0201 0.0034 0.0430
F -0.387 5.217 -2.024 0.0047 -0.0032 0.0041
O 0.748 1.560 -0.016 0.0095 -0.0007 0.0094
C -1.025 -0.296 -0.191 -0.0740 0.0564 -0.1052
O -2.552 -0.502 -2.100 0.0757 0.0047 0.0708
C -1.417 -1.494 2.189 0.0187 -0.0695 -0.0133
C -3.527 -3.450 1.959 0.0343 0.0072 0.0653
N -2.512 -5.328 0.389 -0.0404 -0.1290 0.0874
H 5.270 1.966 0.689 -0.0055 0.0093 -0.0010
H 7.531 4.026 -0.873 -0.0319 0.0080 0.0074
H 4.185 5.795 -3.434 -0.0074 -0.0343 0.0180
H 0.586 2.041 -3.533 -0.0028 -0.0177 -0.0562
H 0.487 -2.351 2.617 -0.0238 0.0019 0.0077
H -1.954 -0.254 3.531 -0.0069 0.0516 0.0442
H -5.298 -2.622 1.543 -0.0176 0.0119 -0.0171
H -3.793 -4.209 3.896 0.0033 0.0005 -0.0089
H -3.894 -7.012 0.553 0.0509 0.0490 -0.0042
H -2.906 -4.833 -1.208 -0.0166 0.0356 -0.1236